# Computed proton affinities of O=C(C=Cc1ccco1)OCCF (isolated molecules, 298.15 K, machine-learned potential, ±0.6 kcal/mol)

| ion formed | atom | proton affinity (kcal/mol) |
| --- | --- | --- |
| [OH+]=C(C=Cc1ccco1)OCCF | O | 210.6 |